## Proton affinities, computed (isolated molecules, 298.15 K, from a machine-learned potential, ±0.5 kcal/mol)

### CSc1ccc(OC(C)=O)s1

ion formed: atom | proton affinity (kcal/mol)
C[SH+]c1ccc(OC(C)=O)s1: S | 200.0
CSc1ccc(OC(C)=[OH+])s1: O | 197.2

### CS(=O)(=O)c1nc(CO)cs1

CS(=O)(=O)c1[nH+]c(CO)cs1: N | 214.1
CS(=O)(=[OH+])c1nc(CO)cs1: O | 195.1

### O=Cc1cnc(C(=O)O)nc1

O=Cc1cnc(C(=O)O)[nH+]c1: N | 207.7
O=Cc1cnc(C(O)=[OH+])nc1: O | 198.8
O=C(O)c1ncc(C=[OH+])cn1: O | 181.3
O=Cc1cnc(C(=O)[OH2+])nc1: O | 176.5

### C=Cc1cc2ccc(N)cc2o1

C=Cc1cc2ccc([NH3+])cc2o1: N | 212.9

### NC=C(c1ccco1)C1CC1

[NH3+]C=C(c1ccco1)C1CC1: N | 217.8

### Sn1cccc1

[SH2+]n1cccc1: S | 172.2